Relaxed molecules: calculated positions (Å); atoms in the order of the SMILES, hydrogens last

Positions:
O1 -0.837 -0.022 3.017
C2 -1.243 0.124 1.671
C3 -0.247 0.914 0.825
C4 1.175 0.358 0.941
C5 1.309 -1.115 0.545
C6 0.839 -1.387 -0.860
C7 -0.279 -2.183 -1.108
C8 -0.732 -2.398 -2.406
C9 -0.068 -1.820 -3.481
C10 1.056 -1.033 -3.249
C11 1.502 -0.820 -1.950
C12 -0.225 2.383 1.173
C13 -1.397 3.157 1.576
O14 -0.438 2.733 2.557
H15 -0.701 0.872 3.351
H16 -2.235 0.583 1.610
H17 -1.339 -0.881 1.267
H18 -0.569 0.833 -0.219
H19 1.831 0.960 0.306
H20 1.523 0.480 1.967
H21 2.357 -1.402 0.640
H22 0.750 -1.735 1.246
H23 -0.797 -2.642 -0.276
H24 -1.601 -3.017 -2.576
H25 -0.417 -1.986 -4.491
H26 1.585 -0.588 -4.080
H27 2.381 -0.209 -1.780
H28 0.590 2.943 0.727
H29 -2.365 2.679 1.651
H30 -1.412 4.224 1.399

SMILES: OC[C@H](CCc1ccccc1)[C@H]1CO1

Positions:
C1 -0.110 1.468 2.087
C2 -0.870 1.111 1.054
C3 -0.400 1.115 -0.369
C4 -1.020 2.253 -1.164
C5 -0.507 2.317 -2.594
O6 -0.800 -0.090 -1.032
C7 -0.130 -1.220 -0.743
C8 0.889 -1.385 0.105
S9 1.624 -2.993 0.183
C10 1.185 -3.339 1.892
O11 0.800 -3.900 -0.650
H12 0.928 1.744 1.950
H13 -0.504 1.504 3.092
H14 -1.908 0.836 1.200
H15 0.692 1.193 -0.407
H16 -2.104 2.127 -1.150
H17 -0.799 3.182 -0.634
H18 -0.973 3.136 -3.137
H19 -0.722 1.391 -3.123
H20 0.572 2.474 -2.612
H21 -0.498 -2.068 -1.306
H22 1.339 -0.617 0.715
H23 1.584 -4.322 2.131
H24 1.630 -2.585 2.540
H25 0.100 -3.331 1.968

SMILES: C=C[C@H](CC)O/C=C/[S@@](C)=O